## Calculated acidities (gas phase, 298.15 K, ±0.7 kcal/mol)

### O=Cc1cccc(CNC2CCCc3nnccc32)c1

ion formed: atom | deprotonation enthalpy (kcal/mol)
- O=Cc1cccc(C[N-]C2CCCc3nnccc32)c1: N | 362.3

### O=Cc1ccccc1C(CB(O)O)C1CCCSC1

- O=Cc1ccccc1C(CB([O-])O)C1CCCSC1: O | 343.9